# Calculated bond dissociation enthalpies (isolated molecules, 298.15 K, ±0.4 kcal/mol)

## O=CNc1cnns1

{"bond": "C-N", "radicals_formed": "[CH]=O + [NH]c1cnns1", "bond_dissociation_enthalpy_kcal_per_mol": 82.7}
{"bond": "C-N", "radicals_formed": "[NH]C=O + [c]1cnns1", "bond_dissociation_enthalpy_kcal_per_mol": 115.1}
{"bond": "C-H", "radicals_formed": "O=[C]Nc1cnns1 + [H]", "bond_dissociation_enthalpy_kcal_per_mol": 96.7}
{"bond": "N-H", "radicals_formed": "O=C[N]c1cnns1 + [H]", "bond_dissociation_enthalpy_kcal_per_mol": 94.6}
{"bond": "C-H", "radicals_formed": "O=CNc1[c]nns1 + [H]", "bond_dissociation_enthalpy_kcal_per_mol": 116.5}

## CSCC(C)CO

{"bond": "C-S", "radicals_formed": "[CH3] + CC(CO)C[S]", "bond_dissociation_enthalpy_kcal_per_mol": 73.9}
{"bond": "C-S", "radicals_formed": "C[S] + [CH2]C(C)CO", "bond_dissociation_enthalpy_kcal_per_mol": 74.3}
{"bond": "C-C", "radicals_formed": "[CH2]SC + C[CH]CO", "bond_dissociation_enthalpy_kcal_per_mol": 82.2}
{"bond": "C-C", "radicals_formed": "CSC[CH]CO + [CH3]", "bond_dissociation_enthalpy_kcal_per_mol": 87.7}
{"bond": "C-C", "radicals_formed": "C[CH]CSC + [CH2]O", "bond_dissociation_enthalpy_kcal_per_mol": 85.3}
{"bond": "C-O", "radicals_formed": "[CH2]C(C)CSC + [OH]", "bond_dissociation_enthalpy_kcal_per_mol": 95.9}
{"bond": "C-H", "radicals_formed": "[CH2]SCC(C)CO + [H]", "bond_dissociation_enthalpy_kcal_per_mol": 94.8}
{"bond": "C-H", "radicals_formed": "CS[CH]C(C)CO + [H]", "bond_dissociation_enthalpy_kcal_per_mol": 92.7}
{"bond": "C-H", "radicals_formed": "CSC[C](C)CO + [H]", "bond_dissociation_enthalpy_kcal_per_mol": 97.0}
{"bond": "C-H", "radicals_formed": "[CH2]C(CO)CSC + [H]", "bond_dissociation_enthalpy_kcal_per_mol": 101.8}
{"bond": "C-H", "radicals_formed": "CSCC(C)[CH]O + [H]", "bond_dissociation_enthalpy_kcal_per_mol": 96.3}
{"bond": "O-H", "radicals_formed": "CSCC(C)C[O] + [H]", "bond_dissociation_enthalpy_kcal_per_mol": 105.7}

## SCBr

{"bond": "C-S", "radicals_formed": "[SH] + [CH2]Br", "bond_dissociation_enthalpy_kcal_per_mol": 72.3}
{"bond": "C-Br", "radicals_formed": "[CH2]S + [Br]", "bond_dissociation_enthalpy_kcal_per_mol": 62.3}
{"bond": "S-H", "radicals_formed": "[S]CBr + [H]", "bond_dissociation_enthalpy_kcal_per_mol": 87.4}
{"bond": "C-H", "radicals_formed": "S[CH]Br + [H]", "bond_dissociation_enthalpy_kcal_per_mol": 93.8}